A relaxed molecule: computed positions (Å); atoms in the order of the SMILES, hydrogens last

N[C@H](Cl)CCF

Bonds of each atom but hydrogen, with their lengths:
N1: C2 1.413, H7 1.009, H8 1.011
C2: N1 1.413, Cl3 1.850, C4 1.515, H9 1.084
Cl3: C2 1.850
C4: C2 1.515, C5 1.508, H10 1.091, H11 1.092
C5: C4 1.508, F6 1.391, H12 1.088, H13 1.088
F6: C5 1.391

Angles: N1–C2–Cl3 113°, N1–C2–C4 111°, Cl3–C2–C4 108°, C2–C4–C5 114°, C4–C5–F6 109°

13
N[C@H](Cl)CCF
N 0.197 -1.910 -0.663
C -0.123 -0.832 0.193
Cl -1.925 -0.753 0.603
C 0.283 0.492 -0.421
C 0.105 1.674 0.498
F 0.881 1.488 1.637
H -0.045 -2.801 -0.256
H -0.268 -1.828 -1.557
H 0.343 -0.975 1.161
H 1.335 0.407 -0.698
H -0.295 0.661 -1.332
H -0.929 1.783 0.818
H 0.441 2.590 0.017